Deprotonation enthalpies, calculated (gas phase, 298.15 K, from a machine-learned potential, ±2 kJ/mol)

N#Cc1ccc2cc(CN)oc2c1:

ion formed	atom	deprotonation enthalpy (kJ/mol)
N#Cc1ccc2cc(C[NH-])oc2c1	N	1585.6

CSC1CC=CC(=O)C1:

ion formed	atom	deprotonation enthalpy (kJ/mol)
CSC1[CH-]C(=O)C=CC1	C	1499.9

O=Cc1ccc(CO)nn1:

ion formed	atom	deprotonation enthalpy (kJ/mol)
O=Cc1ccc(C[O-])nn1	O	1494.8

CS(=O)CC(=O)C(=O)O:

ion formed	atom	deprotonation enthalpy (kJ/mol)
CS(=O)[CH-]C(=O)C(=O)O	C	1354.4
CS(=O)CC(=O)C(=O)[O-]	O	1363.2
[CH2-]S(=O)CC(=O)C(=O)O	C	1451.1